# Calculated geometry of NCc1nc(F)c(SCS(=O)(=O)N[C@H]2CCNC2)s1, C9H15FN4O2S3 (gas phase, Å, at the energy minimum)

Rotational constants (GHz): 0.578, 0.155, 0.149

34
NCc1nc(F)c(SCS(=O)(=O)N[C@H]2CCNC2)s1 C9H15FN4O2S3
N 1.0485 2.2179 2.6588
H 2.2308 -0.9681 -2.0248
F 0.0910 0.2033 2.1576
C 1.1010 1.0403 2.0098
H 2.5799 4.1987 3.9996
N -0.5029 -1.1048 -0.9679
H -0.4721 -3.4677 -0.2696
S 3.2303 2.1500 1.3210
S 0.2390 0.1967 -1.5709
H 2.5012 0.7573 -1.6865
C -2.6392 -3.5873 -0.6073
H -0.5648 -2.1472 -2.7553
C 1.9811 -0.1420 -1.3600
C 2.1913 0.7744 1.2286
O -0.0752 1.3119 -0.7352
O 0.0373 0.2453 -2.9863
H 3.2265 4.7366 2.4611
C -2.6031 -1.7884 -2.0495
C -1.1820 -3.4647 -1.0931
N 1.2219 5.2018 2.7951
C 2.1175 2.9205 2.3787
H -2.7774 -0.7303 -2.2283
S 2.4987 -0.6506 0.2895
H -2.7151 -3.9027 0.4308
H -0.9896 -0.9109 -0.1021
H -2.9799 -2.3678 -2.9049
H 0.4024 4.7748 3.2083
H -0.9216 -4.2802 -1.7643
H -3.1778 -4.3133 -1.2283
H -4.1682 -2.1963 -0.7548
C -1.1286 -2.1090 -1.8285
N -3.1589 -2.2285 -0.7743
C 2.3506 4.2983 2.9383
H 1.0076 5.3318 1.8144